Distorted molecules, calculated positions (nm), relaxed positions (nm), forces (kJ/mol/nm, ±9) and work on the way back, half of force times distance (kJ/mol). Atoms in the order of the SMILES, hydrogens last

C=C[C@@H](NC(C)=O)OC/C=C\CCl

atom x y z x0 y0 z0 Fx Fy Fz work
C1 0.1562 -0.1951 0.2500 0.1553 -0.1967 0.2480 370 -1330 -1015 1.9
C2 0.1332 -0.2132 0.1180 0.1298 -0.2117 0.1183 -781 1596 1959 2.8
C3 0.0618 -0.1061 0.0389 0.0577 -0.1091 0.0371 -88 -2706 -1854 5.9
N4 0.1486 -0.0540 -0.0584 0.1471 -0.0484 -0.0593 -2294 5815 1728 17.2
C5 0.1553 0.0910 -0.0815 0.1554 0.0860 -0.0797 5710 -8764 -3316 19.2
C6 0.2656 0.1299 -0.1694 0.2610 0.1300 -0.1779 -4137 -2582 -5660 33.4
O7 0.0872 0.1595 -0.0271 0.0838 0.1659 -0.0217 -6531 6758 4938 46.1
O8 -0.0479 -0.1750 -0.0346 -0.0486 -0.1753 -0.0276 1337 64 1743 5.6
C9 -0.1490 -0.0844 -0.0721 -0.1502 -0.0864 -0.0740 857 -2145 -782 2.4
C10 -0.2291 -0.0422 0.0362 -0.2365 -0.0405 0.0392 -3654 2707 4010 21.8
C11 -0.2680 0.0890 0.0685 -0.2708 0.0850 0.0692 1364 -2273 -754 2.4
C12 -0.2259 0.2154 0.0002 -0.2278 0.2076 -0.0035 -2193 -1266 465 6.2
Cl13 -0.3631 0.2717 -0.1034 -0.3657 0.2743 -0.0986 -297 233 35 0.8
H14 0.2064 -0.2719 0.3108 0.2082 -0.2723 0.3041 -251 464 -391 1.0
H15 0.1251 -0.1062 0.2989 0.1234 -0.1081 0.3013 -204 585 340 0.0
H16 0.1601 -0.3023 0.0687 0.1604 -0.3012 0.0653 270 -812 -606 0.6
H17 0.0243 -0.0258 0.0953 0.0209 -0.0278 0.1000 -545 818 959 2.4
H18 0.2037 -0.1111 -0.1044 0.2078 -0.1090 -0.1116 3123 -3124 -2602 12.5
H19 0.2329 0.2103 -0.2363 0.2213 0.2115 -0.2375 -437 -142 44 2.4
H20 0.2942 0.0472 -0.2400 0.2945 0.0496 -0.2431 101 702 958 -0.6
H21 0.3388 0.1723 -0.1259 0.3465 0.1676 -0.1219 5263 2225 3492 22.0
H22 -0.2032 -0.1458 -0.1399 -0.2094 -0.1454 -0.1440 -900 -173 -757 4.3
H23 -0.1050 -0.0073 -0.1255 -0.1058 -0.0034 -0.1289 636 1757 -1088 5.0
H24 -0.2807 -0.1187 0.1068 -0.2750 -0.1207 0.1013 1218 991 -1449 6.5
H25 -0.3305 0.1009 0.1535 -0.3379 0.1015 0.1526 -556 21 534 1.8
H26 -0.2070 0.2947 0.0693 -0.1987 0.2862 0.0655 561 343 87 0.7
H27 -0.1569 0.1889 -0.0713 -0.1465 0.1907 -0.0726 2055 240 -1015 11.6

Sum of the work: 235.9 kJ/mol. Energy above the relaxed shape: 226.4 kJ/mol

[N-]=[N+]=NCC(=O)NCCc1ccccc1

atom x y z x0 y0 z0 Fx Fy Fz work
N1 0.4504 -0.2043 0.0471 0.4509 -0.2046 0.0493 -1049 -289 -82 -0.3
N2 0.3381 -0.2214 0.0321 0.3398 -0.2189 0.0326 1966 509 251 2.4
N3 0.2209 -0.2340 0.0011 0.2212 -0.2340 0.0009 -1212 -242 74 -0.2
C4 0.1297 -0.2596 0.1160 0.1317 -0.2571 0.1153 237 506 -239 1.0
C5 0.0764 -0.1312 0.1834 0.0775 -0.1305 0.1806 535 -310 -1570 2.4
O6 0.0115 -0.1355 0.2845 0.0144 -0.1383 0.2845 -418 -189 982 -0.3
N7 0.1040 -0.0183 0.1155 0.1041 -0.0148 0.1164 -132 1691 833 3.3
C8 0.0506 0.1111 0.1638 0.0450 0.1099 0.1608 -2537 -1520 -718 9.1
C9 -0.1032 0.1241 0.1227 -0.1026 0.1222 0.1217 1449 -427 -1084 1.4
C10 -0.1187 0.1070 -0.0296 -0.1224 0.1103 -0.0268 -198 1687 1960 5.9
C11 -0.0947 0.2195 -0.1102 -0.0974 0.2187 -0.1111 93 -256 -790 0.3
C12 -0.1040 0.2064 -0.2477 -0.1097 0.2061 -0.2489 -791 -549 -188 2.4
C13 -0.1489 0.0850 -0.3038 -0.1473 0.0842 -0.3047 868 423 -715 0.8
C14 -0.1713 -0.0236 -0.2235 -0.1726 -0.0244 -0.2218 -812 -955 816 1.6
C15 -0.1638 -0.0108 -0.0823 -0.1602 -0.0111 -0.0838 760 461 -2273 3.0
H16 0.0453 -0.3154 0.0763 0.0465 -0.3130 0.0773 6 -18 105 0.0
H17 0.1816 -0.3173 0.1911 0.1792 -0.3167 0.1931 -59 -257 261 0.3
H18 0.1438 -0.0205 0.0239 0.1417 -0.0216 0.0233 133 -291 -167 0.1
H19 0.0537 0.1169 0.2703 0.0548 0.1146 0.2691 359 -168 629 0.0
H20 0.0983 0.1940 0.1202 0.1028 0.1911 0.1170 1065 684 -580 2.3
H21 -0.1399 0.2197 0.1566 -0.1393 0.2186 0.1574 -99 377 -1 -0.2
H22 -0.1600 0.0473 0.1700 -0.1582 0.0443 0.1737 -268 -551 565 1.6
H23 -0.0723 0.3184 -0.0714 -0.0687 0.3139 -0.0682 147 -300 326 1.5
H24 -0.0881 0.2894 -0.3137 -0.0907 0.2912 -0.3128 134 318 -66 0.1
H25 -0.1554 0.0737 -0.4128 -0.1571 0.0743 -0.4119 -39 153 498 0.3
H26 -0.2030 -0.1199 -0.2669 -0.2022 -0.1192 -0.2643 192 608 238 0.6
H27 -0.1824 -0.0937 -0.0219 -0.1809 -0.0957 -0.0194 -331 -1092 935 2.0

Sum of the work: 41.4 kJ/mol. Energy above the relaxed shape: 42.0 kJ/mol

C=C(CO/C=C/CCO)[N+](=O)[O-]

atom x y z x0 y0 z0 Fx Fy Fz work
C1 0.0295 -0.2291 -0.1419 0.0215 -0.2327 -0.1579 -1459 3302 -4728 37.7
C2 -0.0301 -0.1083 -0.2057 -0.0356 -0.1225 -0.2042 3465 -6708 3559 40.8
C3 -0.1365 -0.0395 -0.1408 -0.1406 -0.0391 -0.1363 -2435 5136 1606 9.6
O4 -0.1725 -0.0799 -0.0120 -0.1687 -0.0873 -0.0067 -830 -2220 -155 6.2
C5 -0.0945 -0.0458 0.0879 -0.0845 -0.0491 0.0934 -1267 -2493 2400 4.4
C6 0.0205 0.0108 0.0856 0.0290 0.0206 0.0841 4667 4947 -2065 45.6
C7 0.0938 0.0653 0.2100 0.1085 0.0583 0.2055 3891 -3780 -2321 47.1
C8 0.0952 0.2091 0.2344 0.0969 0.2071 0.2364 2271 2744 458 -0.4
O9 -0.0312 0.2526 0.2750 -0.0355 0.2438 0.2698 -2412 -1753 -3269 21.4
N10 0.0118 -0.0770 -0.3349 0.0025 -0.0734 -0.3373 -2428 3592 -3573 22.0
O11 -0.0602 0.0192 -0.3821 -0.0578 0.0259 -0.3767 718 -968 1281 1.1
O12 0.0911 -0.1281 -0.4111 0.0891 -0.1321 -0.4000 939 -1389 1458 9.9
H13 -0.0089 -0.2794 -0.0565 -0.0065 -0.2696 -0.0605 -141 254 666 -0.3
H14 0.0882 -0.2849 -0.2180 0.0952 -0.2849 -0.2168 16 361 1006 0.7
H15 -0.1259 0.0744 -0.1182 -0.1103 0.0656 -0.1336 783 -1379 -1336 22.5
H16 -0.2344 -0.0362 -0.1852 -0.2339 -0.0451 -0.1921 38 -556 -1209 6.7
H17 -0.1175 -0.0986 0.1841 -0.1214 -0.0850 0.1885 -586 830 -854 4.9
H18 0.0716 0.0586 -0.0205 0.0663 0.0540 -0.0119 -1590 -1424 2931 20.1
H19 0.0733 0.0125 0.2999 0.0736 0.0020 0.2921 -928 -408 731 -0.8
H20 0.2084 0.0196 0.1910 0.2138 0.0337 0.1901 -2355 1595 455 4.7
H21 0.1590 0.2328 0.3221 0.1579 0.2322 0.3230 -46 -427 -453 -0.1
H22 0.1441 0.2753 0.1513 0.1332 0.2658 0.1513 -1128 -1242 842 12.0
H23 -0.0861 0.2010 0.2003 -0.0927 0.2119 0.1996 819 1986 2566 7.2

Sum of the work: 323.1 kJ/mol. Energy above the relaxed shape: 340.3 kJ/mol

C=C[C@@H](O/C=C\C(N)=O)OC(C)=O

atom x y z x0 y0 z0 Fx Fy Fz work
C1 -0.2174 0.1822 0.1759 -0.2131 0.1849 0.1787 573 1724 -1756 1.1
C2 -0.1817 0.1644 0.0441 -0.1940 0.1627 0.0490 -2831 249 3280 25.2
C3 -0.1383 0.0342 -0.0039 -0.1349 0.0381 -0.0090 2866 2814 -1871 15.1
O4 -0.0244 0.0716 -0.1008 -0.0305 0.0650 -0.1002 -4083 -3009 -852 22.1
C5 0.0755 0.1353 -0.0537 0.0760 0.1347 -0.0503 4496 1450 1023 2.4
C6 0.2045 0.1159 -0.1033 0.1998 0.1201 -0.0978 -2786 934 1231 11.9
C7 0.2542 0.0237 -0.2081 0.2493 0.0250 -0.2008 -4742 -268 2019 18.8
N8 0.1660 -0.0705 -0.2528 0.1629 -0.0686 -0.2469 -1225 2138 1623 8.7
O9 0.3656 0.0303 -0.2399 0.3650 0.0321 -0.2392 4949 65 -1820 -2.1
O10 -0.0908 -0.0472 0.0943 -0.0875 -0.0442 0.0959 -911 4509 1897 6.8
C11 -0.0616 -0.1621 0.0599 -0.0607 -0.1732 0.0605 2410 -8779 -2029 49.2
C12 -0.0034 -0.2483 0.1827 -0.0040 -0.2486 0.1765 -131 -248 -3008 9.4
O13 -0.0708 -0.2148 -0.0543 -0.0807 -0.2164 -0.0496 -72 2078 2872 5.4
H14 -0.2657 0.2781 0.2071 -0.2591 0.2766 0.2125 442 -1013 -336 1.3
H15 -0.1818 0.1187 0.2529 -0.1838 0.1122 0.2529 -4 -650 486 2.1
H16 -0.2268 0.2340 -0.0249 -0.2240 0.2357 -0.0252 444 -68 -456 0.6
H17 -0.2049 -0.0172 -0.0648 -0.2076 -0.0169 -0.0683 -1089 -744 -1176 3.4
H18 0.0534 0.2080 0.0288 0.0529 0.2057 0.0281 489 -565 -710 0.8
H19 0.2760 0.1828 -0.0611 0.2766 0.1845 -0.0580 549 190 20 0.4
H20 0.0710 -0.0731 -0.2171 0.0690 -0.0760 -0.2121 490 -169 -222 -0.8
H21 0.2026 -0.1384 -0.3085 0.1986 -0.1358 -0.3121 793 -2032 -1639 -1.3
H22 0.0077 -0.3550 0.1434 0.0138 -0.3514 0.1473 -8 1578 734 4.2
H23 0.0901 -0.2034 0.2140 0.0892 -0.2018 0.2076 288 -124 -158 0.3
H24 -0.0686 -0.2424 0.2653 -0.0731 -0.2445 0.2604 -906 -63 845 0.0

Sum of the work: 185.3 kJ/mol. Energy above the relaxed shape: 182.0 kJ/mol